Computed reaction energies (gas phase, 298.15 K, ±0.8 kcal/mol)

reaction                                                                                ΔH (kcal/mol)  ΔG (kcal/mol)
Clc1ccc(C2CCC2c2ccco2)cc1 + O[N+](=O)[O-] -> O=[N+]([O-])c1cc(C2CCC2c2ccco2)ccc1Cl + O  -24.0          -22.3
Clc1ccc(C2CCC2c2ccco2)cc1 + [H][H] -> CCC(Cc1ccc(Cl)cc1)c1ccco1                         -33.1          -25.8
Clc1ccc(C2CCC2c2ccco2)cc1 + ClCl -> Clc1ccc(C2CCC2c2cc(Cl)co2)cc1 + Cl                  -26.2          -25.4
Clc1ccc(C2CCC2c2ccco2)cc1 + ClCl -> Clc1ccc(C2C(Cl)CC2c2ccco2)cc1 + Cl                  -32.0          -31.5
Clc1ccc(C2CCC2c2ccco2)cc1 + ClCl -> Clc1ccc(C2CCC2(Cl)c2ccco2)cc1 + Cl                  -29.4          -28.2
Clc1ccc(C2CCC2c2ccco2)cc1 + O[N+](=O)[O-] -> O=[N+]([O-])c1ccoc1C1CCC1c1ccc(Cl)cc1 + O  -28.2          -25.7
Clc1ccc(C2CCC2c2ccco2)cc1 + [H][H] -> Clc1ccc(CCCCc2ccco2)cc1                           -30.8          -23.1
Clc1ccc(C2CCC2c2ccco2)cc1 + ClCl -> Clc1ccc(C2CCC2c2ccco2)c(Cl)c1 + Cl                  -28.7          -27.8
c1ccc(C2CCOC2)cc1 + ClCl -> ClC1CC(c2ccccc2)CO1 + Cl                                    -35.4          -34.7
c1ccc(C2CCOC2)cc1 + ClCl -> ClC1COCC1c1ccccc1 + Cl                                      -30.5          -29.6
c1ccc(C2CCOC2)cc1 + ClCl -> Clc1ccccc1C1CCOC1 + Cl                                      -30.0          -29.1
c1ccc(C2CCOC2)cc1 + O[N+](=O)[O-] -> O=[N+]([O-])c1ccc(C2CCOC2)cc1 + O                  -31.0          -29.5
c1ccc(C2CCOC2)cc1 + ClCl -> Clc1cccc(C2CCOC2)c1 + Cl                                    -29.7          -28.9
c1ccc(C2CCOC2)cc1 + O[N+](=O)[O-] -> O=[N+]([O-])c1ccccc1C1CCOC1 + O                    -28.4          -26.4
FC(F)(F)c1cc2nn[nH]c2nn1 + O[N+](=O)[O-] -> O=[N+]([O-])c1c(C(F)(F)F)nnc2[nH]nnc12 + O  -13.9          -12.7
FC(F)(F)c1cc2nn[nH]c2nn1 + ClCl -> FC(F)(F)c1nnc2[nH]nnc2c1Cl + Cl                      -23.3          -22.7
CC1CC(C(C)C)OC1=O + ClCl -> CC(C)C1CC(CCl)C(=O)O1 + Cl                                  -27.9          -27.4
CC1CC(C(C)C)OC1=O + C -> CC1CC(C)C(=O)O1 + CCC                                          4.6            2.7
CC1CC(C(C)C)OC1=O + ClCl -> CC1CC(C(C)CCl)OC1=O + Cl                                    -28.5          -27.8